## Calculated enthalpies of homolysis (gas phase, 298.15 K, ±2 kJ/mol)

### C#CCn1nnc(F)n1

bond  radicals formed                         enthalpy of homolysis (kJ/mol)
C-H   [C]#CCn1nnc(F)n1 + hydrogen atom, [H]   561.6
C-F   C#CCn1n[c]nn1 + fluorine atom, [F]      551.6
C-C   [C]#C + [CH2]n1nnc(F)n1                 482.7
C-H   C#C[CH]n1nnc(F)n1 + hydrogen atom, [H]  355.7
C-N   C#C[CH2] + FC1=N[N]N=N1                 349.0

### CCC(Br)c1ccc(C#N)cc1

bond  radicals formed                                  enthalpy of homolysis (kJ/mol)
C-C   CCC(Br)c1cc[c]cc1 + [C]#N                        559.6
C-H   CCC(Br)c1c[c]c(C#N)cc1 + hydrogen atom, [H]      479.4
C-H   CCC(Br)c1[c]cc(C#N)cc1 + hydrogen atom, [H]      475.4
C-C   CC[CH]Br + N#Cc1cc[c]cc1                         426.6
C-H   [CH2]CC(Br)c1ccc(C#N)cc1 + hydrogen atom, [H]    426.4
C-H   C[CH]C(Br)c1ccc(C#N)cc1 + hydrogen atom, [H]     400.5
C-C   methyl radical, [CH3] + [CH2]C(Br)c1ccc(C#N)cc1  369.7
C-H   CC[C](Br)c1ccc(C#N)cc1 + hydrogen atom, [H]      363.4
C-C   ethyl radical, [CH2]C + N#Cc1ccc([CH]Br)cc1      323.5
C-Br  CC[CH]c1ccc(C#N)cc1 + bromine atom, [Br]         243.1

### CCc1ccc(Cc2ccccc2)o1

bond  radicals formed                                  enthalpy of homolysis (kJ/mol)
C-H   CCc1c[c]c(Cc2ccccc2)o1 + hydrogen atom, [H]      501.3
C-H   CCc1[c]cc(Cc2ccccc2)o1 + hydrogen atom, [H]      500.4
C-H   CCc1ccc(Cc2cc[c]cc2)o1 + hydrogen atom, [H]      472.2
C-H   CCc1ccc(Cc2[c]cccc2)o1 + hydrogen atom, [H]      472.1
C-H   CCc1ccc(Cc2c[c]ccc2)o1 + hydrogen atom, [H]      471.0
C-C   ethyl radical, [CH2]C + [c]1ccc(Cc2ccccc2)o1     466.1
C-H   [CH2]Cc1ccc(Cc2ccccc2)o1 + hydrogen atom, [H]    427.4
C-C   CCc1cc[c]o1 + benzyl radical, [CH2]c1ccccc1      417.4
C-C   [CH2]c1ccc(CC)o1 + phenyl radical, [c]1ccccc1    363.7
C-H   C[CH]c1ccc(Cc2ccccc2)o1 + hydrogen atom, [H]     351.5
C-H   CCc1ccc([CH]c2ccccc2)o1 + hydrogen atom, [H]     331.5
C-C   methyl radical, [CH3] + [CH2]c1ccc(Cc2ccccc2)o1  309.3

### CSC1CCCC(CN)O1

bond  radicals formed                           enthalpy of homolysis (kJ/mol)
C-H   CSC1CC[CH]C(CN)O1 + hydrogen atom, [H]    421.0
N-H   CSC1CCCC(C[NH])O1 + hydrogen atom, [H]    418.4
C-H   CSC1[CH]CCC(CN)O1 + hydrogen atom, [H]    416.2
C-H   CSC1C[CH]CC(CN)O1 + hydrogen atom, [H]    414.0
C-H   CSC1CCC[C](CN)O1 + hydrogen atom, [H]     401.0
C-H   [CH2]SC1CCCC(CN)O1 + hydrogen atom, [H]   397.0
C-H   CSC1CCCC([CH]N)O1 + hydrogen atom, [H]    383.5
C-H   CS[C]1CCCC(CN)O1 + hydrogen atom, [H]     383.4
C-N   [CH2]C1CCCC(SC)O1 + amino radical, [NH2]  363.0
C-C   CSC1CCC[CH]O1 + [CH2]N                    342.5
C-S   methyl radical, [CH3] + NCC1CCCC([S])O1   311.4
C-S   C[S] + NCC1CCC[CH]O1                      297.3

### O=[N+]([O-])c1ccnc(F)n1

bond  radicals formed                                 enthalpy of homolysis (kJ/mol)
C-F   O=[N+]([O-])c1ccn[c]n1 + fluorine atom, [F]     541.0
C-H   O=[N+]([O-])c1[c]cnc(F)n1 + hydrogen atom, [H]  495.5
C-H   O=[N+]([O-])c1c[c]nc(F)n1 + hydrogen atom, [H]  458.5
C-N   O=[N+][O-] + Fc1n[c]ccn1                        263.9

### C#CC(CC(C)=O)(OC)OC

bond  radicals formed                               enthalpy of homolysis (kJ/mol)
C-H   [C]#CC(CC(C)=O)(OC)OC + hydrogen atom, [H]    556.8
C-C   [C]#C + CO[C](CC(C)=O)OC                      485.5
C-H   C#CC(CC(C)=O)(O[CH2])OC + hydrogen atom, [H]  411.3
C-H   C#CC(CC([CH2])=O)(OC)OC + hydrogen atom, [H]  401.1
C-H   C#CC([CH]C(C)=O)(OC)OC + hydrogen atom, [H]   399.2
C-O   C#CC([O])(CC(C)=O)OC + methyl radical, [CH3]  359.4
C-C   C#CC(C[C]=O)(OC)OC + methyl radical, [CH3]    357.4
C-C   C#CC([CH2])(OC)OC + acetyl radical, C[C]=O    351.9
C-O   C#C[C](CC(C)=O)OC + methoxy radical, C[O]     309.8
C-C   C#C[C](OC)OC + [CH2]C(C)=O                    303.0

### C#Cc1cnccc1C(C)(C)C

bond  radicals formed                               enthalpy of homolysis (kJ/mol)
C-C   [C]#C + CC(C)(C)c1[c]cncc1                    574.7
C-H   [C]#Cc1cnccc1C(C)(C)C + hydrogen atom, [H]    545.7
C-H   C#Cc1cnc[c]c1C(C)(C)C + hydrogen atom, [H]    467.0
C-H   C#Cc1[c]nccc1C(C)(C)C + hydrogen atom, [H]    453.1
C-H   C#Cc1cn[c]cc1C(C)(C)C + hydrogen atom, [H]    450.6
C-H   C#Cc1cnccc1C([CH2])(C)C + hydrogen atom, [H]  428.7
C-C   C#Cc1[c]ccnc1 + tert-butyl radical, C[C](C)C  413.0
C-C   C#Cc1cnccc1[C](C)C + methyl radical, [CH3]    353.7

### C=Cc1cc(OC(C)=O)c(CO)o1

bond  radicals formed                                    enthalpy of homolysis (kJ/mol)
C-C   vinyl radical, [CH]=C + CC(=O)Oc1c[c]oc1CO         528.5
C-H   C=Cc1[c]c(OC(C)=O)c(CO)o1 + hydrogen atom, [H]     506.6
C-H   [CH]=Cc1cc(OC(C)=O)c(CO)o1 + hydrogen atom, [H]    472.6
C-C   C=Cc1cc(OC(C)=O)[c]o1 + [CH2]O                     463.3
O-H   C=Cc1cc(OC(C)=O)c(C[O])o1 + hydrogen atom, [H]     453.2
C-O   C=Cc1c[c]c(CO)o1 + CC([O])=O                       444.6
C-H   C=[C]c1cc(OC(C)=O)c(CO)o1 + hydrogen atom, [H]     437.1
C-H   [CH2]C(=O)Oc1cc(C=C)oc1CO + hydrogen atom, [H]     411.8
C-C   C=Cc1cc(O[C]=O)c(CO)o1 + methyl radical, [CH3]     405.5
C-H   C=Cc1cc(OC(C)=O)c([CH]O)o1 + hydrogen atom, [H]    336.3
C-O   [CH2]c1oc(C=C)cc1OC(C)=O + hydroxyl radical, [OH]  324.0
C-O   C=Cc1cc([O])c(CO)o1 + acetyl radical, C[C]=O       294.3